**Torsional energies, calculated (isolated molecules, the rest relaxed at each angle, atoms numbered as in the SMILES, hydrogens last, machine-learned potential, ±0.4 kJ/mol)**

CO[SiH2]F:

C1-O2-Si3-F4 angle (degrees)	relative energy (kJ/mol)
-150	8
-120	7
-90	1
-60	0
-30	5
0	9
30	5
60	0
90	1
120	7
150	8
180	8

O=C1C=CC=C[C@@H]1C(F)(F)F:

C6-C7-C8-F9 angle (degrees)	relative energy (kJ/mol)
-150	11
-120	17
-90	5
-60	0
-30	11
0	17
30	5
60	0
90	11
120	17
150	5
180	0